# Enthalpies of isomers of C6H13BClNO3S2, calculated (isolated molecules, 298.15 K, from a machine-learned potential, ±0.01 eV)

isomer: ΔH relative to the lowest isomer listed (eV)
OCCCS[C@H]1C[C@H](Cl)N(B(O)O)S1: 0.000
OCCCS[C@H]1C[C@@H](Cl)N(B(O)O)S1: 0.040